Conformers (calculated, isolated molecules, atoms numbered as in the SMILES, hydrogens last, ±0.1 kcal/mol)

O[C@@H](c1ccccc1)c1cn[nH]n1

| conformer | shape | energy above the lowest (kcal/mol) |
| --- | --- | --- |
| 1 | H14-O1-C2-C3 -156°; O1-C2-C3-C4 37°; O1-C2-C9-C10 -148°; hydrogen bond O1-H···N13 2.23 Å | 0.00 |
| 2 | H14-O1-C2-C3 53°; O1-C2-C3-C4 35°; O1-C2-C9-C10 -34° | 0.73 |

O[C@@H](c1ccccc1)c1nccc2c1NCS2

| conformer | shape | energy above the lowest (kcal/mol) |
| --- | --- | --- |
| 1 | H18-O1-C2-C3 -126°; O1-C2-C3-C4 66°; O1-C2-C9-N10 1°; hydrogen bond O1-H···N10 1.93 Å | 0.00 |
| 2 | H18-O1-C2-C3 47°; O1-C2-C3-C4 49°; O1-C2-C9-N10 151°; hydrogen bond N15-H···O1 2.06 Å | 2.24 |
| 3 | H18-O1-C2-C3 172°; O1-C2-C3-C4 -13°; O1-C2-C9-N10 131°; hydrogen bond N15-H···O1 2.26 Å | 2.27 |
| 4 | H18-O1-C2-C3 -107°; O1-C2-C3-C4 -128°; O1-C2-C9-N10 -19°; hydrogen bond O1-H···N10 1.97 Å | 2.42 |

O[C@@H](c1ccccc1)c1ncccn1

| conformer | shape | energy above the lowest (kcal/mol) |
| --- | --- | --- |
| 1 | H15-O1-C2-C3 -105°; O1-C2-C3-C4 22°; O1-C2-C9-N10 162°; hydrogen bond O1-H···N14 2.00 Å | 0.00 |
| 2 | H15-O1-C2-C3 49°; O1-C2-C3-C4 46°; O1-C2-C9-N10 -46° | 4.00 |

O[C@@H](c1ccccc1)c1nncc2ccccc12

| conformer | shape | energy above the lowest (kcal/mol) |
| --- | --- | --- |
| 1 | H19-O1-C2-C3 -114°; O1-C2-C3-C4 71°; O1-C2-C9-N10 -11°; hydrogen bond O1-H···N10 1.93 Å | 0.00 |
| 2 | H19-O1-C2-C3 171°; O1-C2-C3-C4 172°; O1-C2-C9-N10 123° | 1.78 |
| 3 | H19-O1-C2-C3 78°; O1-C2-C3-C4 -178°; O1-C2-C9-N10 130° | 3.01 |

O[C@@H](c1ccccc1)n1ccc2c1C[C@@H]1CCCCN[C@H]1C2

| conformer | shape | energy above the lowest (kcal/mol) |
| --- | --- | --- |
| 1 | H23-O1-C2-C3 -177°; O1-C2-C3-C4 168°; O1-C2-N9-C10 110° | 0.00 |
| 2 | H23-O1-C2-C3 -179°; O1-C2-C3-C4 167°; O1-C2-N9-C10 111° | 0.96 |
| 3 | H23-O1-C2-C3 178°; O1-C2-C3-C4 144°; O1-C2-N9-C10 -49° | 1.30 |
| 4 | H23-O1-C2-C3 -47°; O1-C2-C3-C4 -30°; O1-C2-N9-C10 127° | 1.54 |

O[C@@H](c1ccccc1)n1ccc2c1C[C@H]1CCCCN[C@H]1C2

| conformer | shape | energy above the lowest (kcal/mol) |
| --- | --- | --- |
| 1 | H23-O1-C2-C3 179°; O1-C2-C3-C4 159°; O1-C2-N9-C10 121° | 0.00 |
| 2 | H23-O1-C2-C3 -178°; O1-C2-C3-C4 161°; O1-C2-N9-C10 122° | 0.28 |
| 3 | H23-O1-C2-C3 -178°; O1-C2-C3-C4 -16°; O1-C2-N9-C10 -64° | 1.00 |
| 4 | H23-O1-C2-C3 -178°; O1-C2-C3-C4 166°; O1-C2-N9-C10 112° | 1.35 |
| 5 | H23-O1-C2-C3 -177°; O1-C2-C3-C4 -14°; O1-C2-N9-C10 112° | 1.50 |